Heats of reaction (computed, gas phase, 298.15 K, from a machine-learned potential, ±0.03 eV):

reaction	type	reaction enthalpy (eV)
CC(C)(C)c1ccc2ccc(F)cc2n1 + O[N+](=O)[O-] (nitric acid) = CC(C)(C)c1cc([N+](=O)[O-])c2ccc(F)cc2n1 + O (water)	nitration of the aromatic ring with nitric acid	-1.112
CC(=O)c1ccncn1 + C#N (hydrogen cyanide) = CC(O)(C#N)c1ccncn1	addition of hydrogen cyanide to the carbonyl group	-0.438
C[Si](C)(C)CCC=O + CN (methylamine) = CN=CCC[Si](C)(C)C + O (water)	imine formation with methylamine	-0.188